Relaxed molecules, computed positions (Å). Atoms in no particular order

21
C8H12O
C -0.758 0.631 0.594
C 2.696 -0.874 -0.115
H 3.589 -0.684 -0.697
H 0.573 2.067 1.461
H -0.078 0.912 2.599
H -0.153 -0.320 -2.089
H 1.635 0.877 -0.892
O 2.427 0.093 0.905
H -2.650 -1.298 -0.690
C -0.574 -0.881 -1.251
H 2.528 -1.903 0.180
H -2.502 -0.126 -1.987
C 0.148 -0.447 0.039
C -2.043 -0.466 -1.058
C -1.946 0.614 -0.016
C -0.327 1.510 1.721
H -2.771 1.265 0.242
C 1.550 0.024 -0.224
H -0.448 -1.939 -1.467
H -1.112 2.215 1.987
H 0.215 -1.271 0.759

Bonds of each atom but hydrogen, with their lengths:
C1: C13 1.514, C15 1.336, C16 1.493
C2: H3 1.083, O8 1.431, H11 1.084, C18 1.460
O8: C2 1.431, C18 1.431
C10: H6 1.093, C13 1.541, C14 1.539, H19 1.087
C13: C1 1.514, C10 1.541, C18 1.502, H21 1.096
C14: H9 1.094, C10 1.539, H12 1.091, C15 1.504
C15: C1 1.336, C14 1.504, H17 1.082
C16: C1 1.493, H4 1.090, H5 1.091, H20 1.088
C18: C2 1.460, H7 1.087, O8 1.431, C13 1.502

Double bond: C1=C15

SMILES: CC1=CCC[C@H]1[C@@H]1CO1

Atoms in the order of the SMILES: C16, C1, C15, C14, C10, C13, C18, C2, O8

23
C7H12O4
C -0.842 -1.109 1.428
H 0.169 -2.722 0.382
O 2.995 1.581 0.170
H -1.862 -0.880 1.730
C 1.683 1.367 0.057
C -1.528 -2.157 -0.794
H -0.872 -1.575 -1.449
H -1.375 -3.156 1.106
H 3.191 2.345 -0.399
O 1.909 3.261 -1.383
H 0.148 2.810 -0.343
O -1.090 0.741 -0.038
H -0.242 -1.282 2.321
C -0.852 -2.374 0.555
C -0.318 0.079 0.658
H -1.699 -3.119 -1.275
H -2.606 -0.597 -0.497
C 0.963 2.322 -0.869
O -2.789 -1.527 -0.679
H 1.667 4.137 -1.087
C 1.103 0.355 0.738
H 1.728 -0.266 1.363
H 0.523 1.768 -1.696

Bonds of each atom but hydrogen, with their lengths:
C1: H4 1.088, H13 1.090, C14 1.537, C15 1.510
O3: C5 1.334, H9 0.973
C5: O3 1.334, C18 1.513, C21 1.351
C6: H7 1.095, C14 1.524, H16 1.089, O19 1.414
O10: C18 1.429, H20 0.956
O12: C15 1.232
C14: C1 1.537, H2 1.092, C6 1.524, H8 1.090
C15: C1 1.510, O12 1.232, C21 1.450
C18: C5 1.513, O10 1.429, H11 1.086, H23 1.088
O19: C6 1.414, H17 0.965
C21: C5 1.351, C15 1.450, H22 1.080

Double bonds: C5=C21, O12=C15

C21=C5 E: C15 and O3 on opposite sides

SMILES: O=C(/C=C(/O)CO)CCCO

Atoms in the order of the SMILES: O12, C15, C21, C5, O3, C18, O10, C1, C14, C6, O19

18
C6H10O2
H 0.873 -0.729 -1.998
O 1.121 1.790 1.324
C 1.128 0.973 0.160
C -1.182 -0.447 -1.567
H 0.461 -1.037 2.577
C -0.142 -0.684 -2.368
H -1.756 -0.962 0.405
H 0.700 1.579 -0.637
H -2.172 -0.416 -2.006
H -1.584 0.751 0.141
C 0.230 -0.114 2.051
H 2.152 0.691 -0.088
H 0.779 -1.164 0.234
O 1.266 0.798 2.380
H -0.734 0.279 2.385
C -1.124 -0.216 -0.088
C 0.268 -0.247 0.522
H -0.284 -0.843 -3.426

Bonds of each atom but hydrogen, with their lengths:
O2: C3 1.422, O14 1.456
C3: O2 1.422, H8 1.089, H12 1.091, C17 1.536
C4: C6 1.334, H9 1.083, C16 1.498
C6: H1 1.081, C4 1.334, H18 1.079
C11: H5 1.087, O14 1.419, H15 1.093, C17 1.535
O14: O2 1.456, C11 1.419
C16: C4 1.498, H7 1.095, H10 1.095, C17 1.520
C17: C3 1.536, C11 1.535, H13 1.089, C16 1.520

Double bond: C4=C6

SMILES: C=CCC1COOC1

Atoms in the order of the SMILES: C6, C4, C16, C17, C11, O14, O2, C3